Dissociation curves, computed (isolated molecules, molecules kept rigid in the shapes that they have in contact, zero with the same shapes far apart, ±0.1 kcal/mol)

O=COCCl and S (hydrogen sulfide), O···S

distance (Å)	energy (kcal/mol)
3.16	-1.4
3.36	-2.9
3.56	-3.2
3.76	-3.0
3.96	-2.6
4.26	-2.0
4.56	-1.4
5.06	-0.8
5.56	-0.5
6.56	-0.2
7.56	-0.1
9.56	0.0

CN=C=S and CC(N)=O (acetamide), S···N

distance (Å)	energy (kcal/mol)
3.22	-5.3
3.42	-7.7
3.62	-8.2
3.82	-7.9
4.02	-7.2
4.32	-5.9
4.62	-4.7
5.12	-3.1
5.62	-2.1
6.62	-1.0
7.62	-0.6
9.62	-0.2

CCCC (butane) and F (hydrogen fluoride), C···H

distance (Å)	energy (kcal/mol)
2.00	-0.4
2.20	-1.9
2.40	-2.2
2.60	-2.0
2.80	-1.7
3.10	-1.2
3.40	-0.9
3.90	-0.5
4.40	-0.3
5.40	-0.1
6.40	0.0
8.40	0.0